Bonds broken and formed (computed, isolated molecules, 298.15 K, bond dissociation enthalpies in kJ/mol, ±2 kJ/mol)

C#CCCOP(C)(=O)OC + hydrogen fluoride, F → C#CCCF + COP(C)(=O)O; broken C-O in C#CCCOP(C)(=O)OC 388, F-H in hydrogen fluoride, F 570; formed C-F in C#CCCF 475, O-H in COP(C)(=O)O 477; ΔH 958 - 952 = 6 kJ/mol